# Computed conformers (gas phase, atoms numbered as in the SMILES, hydrogens last, from a machine-learned potential, ±0.4 kJ/mol)

## C=CC[C@H](CO)COc1ccccc1

| conformer | shape | relative energy (kJ/mol) |
| --- | --- | --- |
| 1 | C1-C2-C3-C4 -113°; C2-C3-C4-C5 -168°; C3-C4-C5-O6 -173°; C4-C5-O6-H23 79°; C3-C4-C7-O8 71° | 0.0 |
| 2 | C1-C2-C3-C4 -113°; C2-C3-C4-C5 -174°; C3-C4-C5-O6 174°; C4-C5-O6-H23 172°; C3-C4-C7-O8 58° | 0.4 |
| 3 | C1-C2-C3-C4 -121°; C2-C3-C4-C5 -180°; C3-C4-C5-O6 -69°; C4-C5-O6-H23 -80°; C3-C4-C7-O8 170° | 1.4 |
| 4 | C1-C2-C3-C4 -111°; C2-C3-C4-C5 -55°; C3-C4-C5-O6 -54°; C4-C5-O6-H23 -166°; C3-C4-C7-O8 -173° | 3.4 |
| 5 | C1-C2-C3-C4 -113°; C2-C3-C4-C5 60°; C3-C4-C5-O6 161°; C4-C5-O6-H23 49°; C3-C4-C7-O8 -174° | 4.1 |

## C[C@](O)(c1nnc[nH]1)[C@](O)(OC/C=C/[N+](=O)[O-])C1CCCC1

| conformer | shape | relative energy (kJ/mol) |
| --- | --- | --- |
| 1 | C1-C2-O3-H26 172°; C1-C2-C4-N5 -173°; C1-C2-C9-O10 -174°; C2-C9-O10-H29 -48°; C2-C9-O11-C12 149°; hydrogen bond O10-H···N5 1.84 Å | 0.0 |
| 2 | C1-C2-O3-H26 64°; C1-C2-C4-N5 -72°; C1-C2-C9-O10 60°; C2-C9-O10-H29 43°; C2-C9-O11-C12 118°; hydrogen bond O10-H···N5 1.93 Å | 2.6 |
| 3 | C1-C2-O3-H26 73°; C1-C2-C4-N5 -69°; C1-C2-C9-O10 54°; C2-C9-O10-H29 50°; C2-C9-O11-C12 111°; hydrogen bond O10-H···N5 2.00 Å | 11.3 |
| 4 | C1-C2-O3-H26 -109°; C1-C2-C4-N5 109°; C1-C2-C9-O10 69°; C2-C9-O10-H29 -151°; C2-C9-O11-C12 -71°; hydrogen bond O3-H···N5 2.00 Å; hydrogen bond N8-H···O10 2.21 Å | 13.5 |
| 5 | C1-C2-O3-H26 65°; C1-C2-C4-N5 -75°; C1-C2-C9-O10 59°; C2-C9-O10-H29 48°; C2-C9-O11-C12 171°; hydrogen bond O10-H···N5 1.94 Å | 14.4 |

## C[C@](O)(c1nnc[nH]1)[C@@](O)(OC/C=C/[N+](=O)[O-])C1CCCC1

| conformer | shape | relative energy (kJ/mol) |
| --- | --- | --- |
| 1 | C1-C2-O3-H26 61°; C1-C2-C4-N5 -73°; C1-C2-C9-O10 61°; C2-C9-O10-H29 43°; C2-C9-O11-C12 -142°; hydrogen bond O10-H···N5 1.83 Å | 0.0 |
| 2 | C1-C2-O3-H26 162°; C1-C2-C4-N5 -83°; C1-C2-C9-O10 69°; C2-C9-O10-H29 41°; C2-C9-O11-C12 -145°; hydrogen bond O3-H···O11 2.04 Å; hydrogen bond O10-H···N5 1.81 Å | 3.6 |
| 3 | C1-C2-O3-H26 -112°; C1-C2-C4-N5 120°; C1-C2-C9-O10 -162°; C2-C9-O10-H29 30°; C2-C9-O11-C12 -75°; hydrogen bond O3-H···N5 1.96 Å; hydrogen bond O10-H···O3 1.95 Å | 15.1 |
| 4 | C1-C2-O3-H26 -123°; C1-C2-C4-N5 116°; C1-C2-C9-O10 -68°; C2-C9-O10-H29 -39°; C2-C9-O11-C12 -105°; hydrogen bond O3-H···N5 2.08 Å; hydrogen bond O10-H···O3 2.08 Å | 17.0 |
| 5 | C1-C2-O3-H26 -119°; C1-C2-C4-N5 115°; C1-C2-C9-O10 -61°; C2-C9-O10-H29 -49°; C2-C9-O11-C12 -116°; hydrogen bond O3-H···N5 2.06 Å; hydrogen bond O10-H···O3 2.18 Å | 18.2 |